# Bond strengths (computed, gas phase, 298.15 K, from a machine-learned potential, ±0.02 eV)

## O=[N+]([O-])c1ccc2nc(F)[nH]c2c1

bond: radicals formed; bond dissociation enthalpy (eV)
C-F: O=[N+]([O-])c1ccc2n[c][nH]c2c1 + fluorine atom ([F]); 5.640
C-H: O=[N+]([O-])c1[c]cc2nc(F)[nH]c2c1 + hydrogen atom ([H]); 5.024
C-H: O=[N+]([O-])c1c[c]c2nc(F)[nH]c2c1 + hydrogen atom ([H]); 5.016
N-H: O=[N+]([O-])c1ccc2c(c1)[N]C(F)=N2 + hydrogen atom ([H]); 4.301
C-H: O=[N+]([O-])c1[c]c2[nH]c(F)nc2cc1 + hydrogen atom ([H]); 5.057
C-N: O=[N+][O-] + Fc1nc2cc[c]cc2[nH]1; 3.225

## CC(C)(C)c1cnc(Cl)cn1

C-C: methyl radical ([CH3]) + C[C](C)c1cnc(Cl)cn1; 3.281
C-C: tert-butyl radical (C[C](C)C) + Clc1cn[c]cn1; 4.257
C-Cl: CC(C)(C)c1cn[c]cn1 + chlorine atom ([Cl]); 4.014
C-H: [CH2]C(C)(C)c1cnc(Cl)cn1 + hydrogen atom ([H]); 4.441
C-H: CC(C)(C)c1[c]nc(Cl)cn1 + hydrogen atom ([H]); 4.645
C-H: CC(C)(C)c1cnc(Cl)[c]n1 + hydrogen atom ([H]); 4.675

## COc1ccc2nc(S)[nH]c2c1

C-O: methyl radical ([CH3]) + [O]c1ccc2nc(S)[nH]c2c1; 2.633
C-O: methoxy radical (C[O]) + Sc1nc2cc[c]cc2[nH]1; 4.391
C-S: COc1ccc2n[c][nH]c2c1 + sulfanyl radical ([SH]); 3.974
C-H: [CH2]Oc1ccc2nc(S)[nH]c2c1 + hydrogen atom ([H]); 4.217
C-H: COc1[c]cc2nc(S)[nH]c2c1 + hydrogen atom ([H]); 4.902
C-H: COc1c[c]c2nc(S)[nH]c2c1 + hydrogen atom ([H]); 4.968
S-H: COc1ccc2nc([S])[nH]c2c1 + hydrogen atom ([H]); 3.304
N-H: COc1ccc2c(c1)[N]C(S)=N2 + hydrogen atom ([H]); 3.826
C-H: COc1[c]c2[nH]c(S)nc2cc1 + hydrogen atom ([H]); 4.934

## NCCc1cccc(Br)c1

C-N: amino radical ([NH2]) + [CH2]Cc1cccc(Br)c1; 3.766
C-C: [CH2]N + [CH2]c1cccc(Br)c1; 3.089
C-C: [CH2]CN + Brc1c[c]ccc1; 4.517
C-Br: NCCc1c[c]ccc1 + bromine atom ([Br]); 3.563
N-H: [NH]CCc1cccc(Br)c1 + hydrogen atom ([H]); 4.355
C-H: N[CH]Cc1cccc(Br)c1 + hydrogen atom ([H]); 3.989
C-H: NC[CH]c1cccc(Br)c1 + hydrogen atom ([H]); 3.903
C-H: NCCc1[c]ccc(Br)c1 + hydrogen atom ([H]); 4.921
C-H: NCCc1c[c]cc(Br)c1 + hydrogen atom ([H]); 4.883
C-H: NCCc1cc[c]c(Br)c1 + hydrogen atom ([H]); 4.955
C-H: NCCc1[c]c(Br)ccc1 + hydrogen atom ([H]); 4.933